**Geometry and vibrations (calculated, gas phase, Å, at the energy minimum)**

c1ccc(OCc2cccc3cnsc23)cc1, C14H11NOS:

28
c1ccc(OCc2cccc3cnsc23)cc1
C 0.53 -0.89 1.63
C -2.12 -0.26 -1.42
H -0.76 -2.88 -0.58
C -0.80 -1.92 -0.06
H -1.19 2.00 -3.79
H -3.02 -0.62 -0.93
S 1.90 -0.72 -1.52
C -0.46 0.05 1.92
H 2.92 0.08 3.81
N 2.44 0.35 -2.68
H 1.65 1.75 -3.96
C -1.11 1.22 -3.04
C 1.74 -0.87 2.31
C 1.00 1.02 3.60
C -2.23 0.74 -2.40
C 0.24 -0.30 -1.71
O 0.40 -1.88 0.69
C 0.14 0.70 -2.69
H 1.18 1.76 4.36
H -1.67 -1.93 0.59
H -1.39 0.07 1.39
H -0.97 1.73 3.14
C 1.45 1.01 -3.19
C -0.21 1.00 2.91
H 2.49 -1.61 2.05
H -3.21 1.14 -2.65
C 1.97 0.08 3.29
C -0.90 -0.80 -1.06

Frequencies (harmonic, cm-1): 28, 32, 57, 124, 144, 198, 222, 240, 288, 309, 407, 420, 464, 479, 508, 515, 533, 546, 579, 589, 623, 670, 701, 716, 739, 760, 763, 785, 800, 830, 839, 893, 899, 922, 976, 985, 997, 1015, 1022, 1044, 1054, 1069, 1082, 1107, 1127, 1171, 1187, 1195, 1238, 1252, 1261, 1302, 1335, 1340, 1359, 1367, 1395, 1423, 1491, 1492, 1504, 1528, 1533, 1614, 1639, 1641, 1651, 3038, 3095, 3167, 3184, 3189, 3191, 3192, 3204, 3207, 3212, 3222
Zero-point energy: 5.884 eV
Entropy at 298.15 K (vibrations below 60 cm^-1 counted as 60): 478.4 J/(mol K)
Rotational constants (GHz): 0.720, 0.338, 0.291

c1ccc(OCc2cccc3conc23)cc1, C14H11NO2:

28
c1ccc(OCc2cccc3conc23)cc1
C -3.34 -0.10 0.18
C -4.31 -1.05 0.00
C -0.91 1.11 0.77
H 0.68 -1.02 -1.07
H -4.08 1.91 -0.31
H -0.03 -1.43 2.43
H 0.28 -1.98 0.79
H 2.08 -0.55 -3.02
C -2.04 1.89 0.32
H -1.91 2.95 0.22
H 3.62 0.78 1.48
C 4.08 0.76 -0.63
H 4.26 0.60 -2.77
C 1.63 -0.53 -0.93
O -3.82 -2.26 0.30
N -2.50 -2.16 0.70
C 3.30 0.50 0.48
C -3.24 1.31 0.03
C 3.65 0.39 -1.90
C -0.97 -0.24 0.93
C 2.08 -0.16 0.34
C 2.43 -0.26 -2.04
O 1.39 -0.38 1.50
H -5.34 -1.02 -0.32
C -2.22 -0.87 0.62
H 5.03 1.27 -0.50
C 0.17 -1.09 1.41
H 0.02 1.62 0.99

Frequencies (harmonic, cm-1): 20, 36, 56, 136, 158, 208, 213, 267, 291, 316, 420, 437, 489, 508, 517, 535, 550, 566, 609, 621, 635, 703, 740, 762, 765, 772, 798, 825, 833, 853, 901, 923, 924, 942, 978, 984, 996, 1013, 1023, 1042, 1053, 1063, 1105, 1116, 1152, 1170, 1186, 1196, 1258, 1267, 1295, 1300, 1333, 1352, 1359, 1409, 1417, 1450, 1488, 1491, 1504, 1533, 1592, 1600, 1638, 1651, 1688, 3040, 3096, 3184, 3190, 3191, 3201, 3204, 3211, 3213, 3216, 3276
Zero-point energy: 5.954 eV
Entropy at 298.15 K (vibrations below 60 cm^-1 counted as 60): 471.3 J/(mol K)
Rotational constants (GHz): 1.107, 0.258, 0.248

c1ccc(OCc2ccncn2)c(CCC2CCCCCC2)c1, C20H26N2O:

49
c1ccc(OCc2ccncn2)c(CCC2CCCCCC2)c1
C 2.19 0.08 1.88
H -2.69 -1.69 -0.10
N 3.89 1.54 1.02
H -3.32 0.65 0.02
C -0.67 -2.15 1.68
H -1.00 -3.47 0.05
H 0.35 1.17 -1.01
N 5.02 1.21 -1.06
C 3.16 0.44 0.79
C -0.83 2.03 -3.16
H -0.71 -1.30 5.47
H -2.98 2.03 -3.20
H 2.75 -0.33 2.72
H 1.69 0.99 2.22
H -0.04 2.65 -2.73
H 1.04 -0.36 4.03
C -2.64 0.76 -0.83
C -2.43 2.24 -1.15
H 0.29 -2.33 -0.23
H -1.08 0.22 0.52
H -1.31 -0.08 -3.23
C -0.70 -2.43 0.20
H -3.33 2.79 -0.85
C 0.31 -1.32 2.24
H 0.54 -0.53 -1.34
H -2.26 3.58 -2.82
H -2.44 -2.80 4.51
H -3.15 0.29 -1.68
C -1.65 -2.67 2.52
C 3.32 -0.32 -0.36
C -1.70 -1.53 -0.54
C -2.18 2.51 -2.63
H -0.81 2.21 -4.24
H -2.40 -3.31 2.09
H -1.77 -1.86 -1.58
H 2.73 -1.21 -0.53
H 0.38 0.30 -3.48
C 4.28 0.12 -1.26
O 1.27 -0.85 1.38
H -1.61 2.65 -0.54
H 5.36 2.75 0.26
C -0.70 -1.54 4.41
C 4.78 1.86 0.08
C -1.37 -0.04 -0.51
C -1.67 -2.38 3.88
C -0.50 0.57 -2.88
C -0.17 0.30 -1.41
H 4.46 -0.42 -2.18
C 0.29 -1.01 3.60

Frequencies (harmonic, cm-1): 13, 24, 40, 41, 51, 66, 82, 103, 131, 150, 179, 200, 213, 239, 254, 273, 281, 310, 339, 372, 382, 389, 431, 445, 472, 497, 500, 518, 536, 546, 573, 594, 637, 687, 727, 749, 760, 763, 769, 796, 820, 832, 849, 853, 862, 863, 871, 894, 928, 951, 965, 975, 985, 989, 999, 1008, 1009, 1022, 1044, 1048, 1050, 1068, 1082, 1090, 1094, 1103, 1130, 1139, 1155, 1178, 1182, 1187, 1209, 1212, 1216, 1228, 1234, 1254, 1259, 1260, 1271, 1295, 1310, 1315, 1316, 1327, 1332, 1347, 1358, 1366, 1380, 1383, 1389, 1395, 1399, 1401, 1408, 1410, 1422, 1483, 1485, 1488, 1490, 1490, 1492, 1498, 1503, 1507, 1508, 1511, 1536, 1606, 1633, 1638, 1651, 3005, 3007, 3011, 3012, 3013, 3018, 3019, 3020, 3030, 3047, 3054, 3058, 3059, 3061, 3065, 3068, 3069, 3080, 3106, 3167, 3178, 3189, 3191, 3206, 3220, 3230
Zero-point energy: 11.639 eV
Entropy at 298.15 K (vibrations below 60 cm^-1 counted as 60): 623.3 J/(mol K)
Rotational constants (GHz): 0.252, 0.223, 0.137

c1ccc(OCc2ccnnc2)cc1, C11H10N2O:

24
c1ccc(OCc2ccnnc2)cc1
C 1.00 0.30 2.41
N -2.18 -0.43 -3.24
H -1.82 0.97 0.31
H -1.40 -2.18 -2.56
C 2.59 0.54 0.15
H -2.75 2.31 -1.60
C 0.61 -0.31 1.22
H -0.19 -2.29 -0.30
C 2.18 1.03 2.46
C 2.98 1.15 1.33
C 1.40 -0.19 0.08
H 2.47 1.50 3.39
C -0.99 -1.67 0.11
H 1.11 -0.64 -0.85
O -0.57 -1.00 1.28
C -1.92 0.55 -0.67
H 3.90 1.72 1.37
H -1.78 -2.34 0.45
H 0.37 0.19 3.28
C -1.53 -0.75 -0.94
N -2.56 0.82 -2.98
C -1.69 -1.18 -2.26
H 3.20 0.63 -0.74
C -2.43 1.29 -1.74

Frequencies (harmonic, cm-1): 27, 36, 58, 161, 184, 253, 280, 334, 375, 418, 454, 496, 516, 550, 619, 649, 678, 702, 761, 765, 795, 831, 838, 854, 902, 948, 979, 997, 999, 1008, 1015, 1043, 1050, 1070, 1092, 1108, 1122, 1172, 1174, 1197, 1242, 1263, 1301, 1314, 1337, 1360, 1369, 1421, 1485, 1491, 1502, 1533, 1600, 1636, 1640, 1652, 3035, 3099, 3168, 3187, 3193, 3194, 3205, 3212, 3213, 3218
Zero-point energy: 5.169 eV
Entropy at 298.15 K (vibrations below 60 cm^-1 counted as 60): 437.8 J/(mol K)
Rotational constants (GHz): 1.567, 0.399, 0.376

c1ccc(OCc2cncc3nnccc23)cc1, C14H11N3O:

29
c1ccc(OCc2cncc3nnccc23)cc1
H 3.02 3.84 -1.04
C -1.05 -1.76 -1.12
H 1.31 -1.60 2.87
C -0.64 2.88 -0.31
O -0.02 0.73 0.36
H -1.26 -4.76 2.28
N -2.49 -3.70 -1.23
H 1.22 5.49 -1.41
H 1.52 -0.41 -0.40
C -0.63 -2.18 0.16
C 2.00 3.58 -0.84
N -2.11 -4.10 -0.05
N 0.05 -3.23 2.68
C 0.32 -1.51 0.99
H 1.71 0.07 1.30
H 2.51 1.59 -0.21
C -1.97 -2.56 -1.75
H -1.65 2.58 -0.09
C -0.33 4.15 -0.77
H -2.35 -2.31 -2.73
C -0.81 -3.84 1.92
C -1.20 -3.36 0.64
H -0.69 -0.85 -1.57
C 0.60 -2.08 2.20
H -1.13 4.86 -0.93
C 0.99 4.50 -1.04
C 0.39 1.95 -0.10
C 0.99 -0.25 0.54
C 1.71 2.29 -0.37

Frequencies (harmonic, cm-1): 25, 36, 54, 105, 141, 173, 179, 238, 264, 274, 386, 418, 422, 451, 476, 506, 514, 535, 557, 587, 622, 658, 688, 702, 748, 765, 811, 829, 832, 842, 866, 900, 920, 938, 979, 983, 997, 999, 1014, 1028, 1037, 1044, 1072, 1092, 1105, 1124, 1171, 1172, 1195, 1206, 1260, 1272, 1303, 1308, 1320, 1329, 1359, 1407, 1418, 1444, 1444, 1492, 1518, 1530, 1535, 1574, 1636, 1638, 1652, 1654, 3003, 3060, 3174, 3182, 3186, 3193, 3203, 3206, 3213, 3218, 3219
Zero-point energy: 6.114 eV
Entropy at 298.15 K (vibrations below 60 cm^-1 counted as 60): 488.6 J/(mol K)
Rotational constants (GHz): 0.975, 0.218, 0.189

c1ccc(OCc2nc3c(s2)CC[C@H]2NCCC[C@@H]32)cc1, C17H20N2OS:

41
c1ccc(OCc2nc3c(s2)CC[C@H]2NCCC[C@@H]32)cc1
C 4.55 3.67 0.96
H -1.19 -1.27 -2.65
C -1.68 -1.95 -1.95
C 5.08 2.60 0.24
C -3.13 -1.53 -1.72
H 0.12 -3.12 1.59
H -3.81 -3.46 -1.05
H 6.13 2.36 0.30
H -1.87 -1.17 2.82
C -0.91 -1.38 2.35
H 0.07 -2.48 -0.84
C 4.24 1.85 -0.57
C -1.64 -2.85 0.41
H -3.08 -1.53 0.99
H -3.69 -1.57 -2.65
H 2.24 1.52 -1.28
C 0.16 2.86 -0.75
C 2.87 2.14 -0.66
H 5.19 4.26 1.59
C -3.77 -2.43 -0.67
C -0.90 -2.00 -0.64
O 1.05 3.61 0.05
C 3.20 3.97 0.88
H -1.39 -3.48 2.45
N -0.34 0.44 -0.88
H -4.80 -2.13 -0.47
C 2.36 3.21 0.07
H 0.53 2.72 -1.77
C -0.63 -0.64 -0.07
C -0.63 -0.38 1.27
S -0.26 1.28 1.54
H -1.65 -3.88 0.06
H -0.75 3.45 -0.79
H -1.67 -2.94 -2.40
H 4.63 1.01 -1.13
H 2.77 4.80 1.44
N -3.04 -2.46 0.59
H -0.16 -1.32 3.14
H -3.16 -0.49 -1.36
C -0.14 1.51 -0.17
C -0.91 -2.79 1.75

Frequencies (harmonic, cm-1): 15, 24, 48, 57, 100, 114, 157, 174, 201, 218, 259, 279, 306, 328, 347, 361, 377, 402, 421, 470, 498, 505, 517, 518, 529, 556, 603, 622, 646, 659, 704, 710, 739, 764, 766, 779, 796, 837, 844, 862, 881, 893, 905, 918, 951, 980, 982, 997, 1002, 1014, 1026, 1029, 1046, 1086, 1091, 1096, 1104, 1109, 1136, 1147, 1170, 1172, 1184, 1198, 1206, 1220, 1244, 1259, 1270, 1274, 1288, 1304, 1320, 1333, 1347, 1360, 1362, 1372, 1377, 1379, 1386, 1390, 1397, 1410, 1481, 1484, 1488, 1491, 1498, 1502, 1505, 1516, 1529, 1534, 1585, 1638, 1651, 3004, 3020, 3024, 3025, 3028, 3030, 3046, 3055, 3076, 3077, 3087, 3101, 3103, 3113, 3184, 3191, 3204, 3210, 3215, 3494
Zero-point energy: 9.418 eV
Entropy at 298.15 K (vibrations below 60 cm^-1 counted as 60): 556.1 J/(mol K)
Rotational constants (GHz): 0.680, 0.149, 0.145